Geometry (calculated, gas phase, Å, at the energy minimum)

16
C5H9ClSi
C 0.3666 0.1432 0.0792
Cl -3.8012 -0.5653 0.1995
C -0.2242 -0.6285 1.1599
H 2.4073 3.2237 -0.7779
H 0.3277 -0.6266 2.0929
Si 2.2637 1.8093 -1.1761
H -2.5415 -2.4834 -0.2489
H -0.1679 0.1887 -0.8630
C -2.2589 -1.4493 -0.0756
C 1.5300 0.8103 0.2007
H -1.8262 -1.0409 -0.9809
H 1.3699 1.7150 -2.3473
H 3.6028 1.3023 -1.5380
H -1.7139 -1.8282 2.0049
H 2.0398 0.7503 1.1593
C -1.3738 -1.3205 1.1114
SMILES: [SiH3]/C=C/C=C\CCl

13
C4H7ClSi
H -1.1000 -0.5039 0.1145
H 1.8619 -1.2341 -0.4851
C 0.4107 0.9679 0.0692
H 1.4746 1.1287 -0.0864
C 0.8062 -1.4272 -0.3364
Si -0.6939 2.4042 0.4574
H -0.2579 3.0785 1.6966
C 0.4108 -2.6994 -0.4531
H -0.6613 3.3986 -0.6336
H 1.0884 -3.5059 -0.6819
H -2.0712 1.9025 0.6265
C -0.0465 -0.2944 -0.0327
Cl -1.2218 -3.2154 -0.2548
SMILES: [SiH3]/C=C/C=C\Cl

16
C6H8BrN
C -1.7676 -2.0400 2.0972
H -1.1010 -1.2301 -0.3361
C -0.5902 -0.6836 0.4640
H -0.3802 -0.5362 2.6232
C -0.8916 -1.0689 1.8334
H 2.2640 0.7234 -2.4468
H 0.7218 2.6945 -0.6078
N 0.2380 0.2555 0.2190
C 1.8717 1.0206 -1.4870
Br -2.1953 -2.5777 3.8414
H -2.2974 -2.5899 1.3339
C 0.4763 0.5736 -1.1432
H 0.3826 2.4096 -2.3823
H -0.0655 -0.0009 -1.8890
C 0.7575 2.0203 -1.4486
H 2.5770 1.0298 -0.6712
SMILES: Br/C=C/C=N/C1CC1